# Reaction enthalpies from bond strengths (calculated, gas phase, 298.15 K, bond dissociation enthalpies in kJ/mol, ±2 kJ/mol)

CS(=O)(=O)c1cocc1C#N + N (ammonia) → N#CN + CS(=O)(=O)c1ccoc1
Broken: C-C in CS(=O)(=O)c1cocc1C#N 582, N-H in N (ammonia) 449
Formed: C-N in N#CN 489, C-H in CS(=O)(=O)c1ccoc1 509
ΔH = 1031 - 998 = 33 kJ/mol

CS(=O)(=O)c1cocc1C(F)(F)F + Cl (hydrogen chloride) → O=S(=O)(CCl)c1cocc1C(F)(F)F + [H][H] (hydrogen)
Broken: C-H in CS(=O)(=O)c1cocc1C(F)(F)F 437, Cl-H in Cl (hydrogen chloride) 431
Formed: C-Cl in O=S(=O)(CCl)c1cocc1C(F)(F)F 344, H-H in [H][H] (hydrogen) 435
ΔH = 868 - 779 = 89 kJ/mol